# Geometry and vibrations, calculated (gas phase, Å, at the energy minimum)

## FC(F)(F)[C@@H]1CC[C@@H]([C@H]2CO2)CC1, C9H13F3O

Harmonic vibrations (cm^-1): 54, 60, 80, 138, 169, 195, 223, 233, 297, 358, 393, 432, 442, 470, 484, 524, 564, 577, 704, 799, 807, 849, 862, 892, 919, 924, 962, 995, 1008, 1049, 1081, 1095, 1102, 1129, 1150, 1163, 1165, 1177, 1206, 1215, 1251, 1262, 1282, 1298, 1300, 1326, 1328, 1341, 1372, 1384, 1386, 1402, 1432, 1464, 1490, 1498, 1501, 1513, 1535, 3010, 3013, 3024, 3036, 3041, 3049, 3076, 3091, 3101, 3103, 3107, 3111, 3205
Zero-point energy: 564 kJ/mol
Entropy at 298.15 K (vibrations below 60 cm^-1 counted as 60): 453.2 J/(mol K)
Rotational constants (GHz): 2.194, 0.350, 0.328

26
FC(F)(F)[C@@H]1CC[C@@H]([C@H]2CO2)CC1
H 0.6570 -0.9987 1.9930
F 3.1853 -0.7500 2.3859
H -1.6491 2.3464 -2.4924
H 0.5071 -2.6750 0.1781
C -2.1878 0.9583 -0.8748
H -0.7234 1.1098 1.3969
H -2.8625 0.8950 -0.0245
C -2.4665 1.9732 -1.8876
F 2.5698 -2.6876 1.6780
H -1.3051 -1.5974 -1.1592
H -3.3149 2.6349 -1.7722
C 2.6039 -1.3865 1.3590
O -2.8004 0.5995 -2.1150
F 3.4273 -1.2635 0.3078
C 1.2265 -0.8439 1.0718
H 1.7416 1.1896 1.5909
H 1.1661 -1.5151 -0.9661
H -0.0615 2.2561 0.2431
C 1.2811 0.6513 0.7633
H -0.2335 0.5780 -1.5645
H 1.9108 0.8066 -0.1162
C -0.8395 -1.0638 -0.3305
C -0.1169 1.1943 0.4891
C -0.8033 0.4304 -0.6405
C 0.5567 -1.6141 -0.0645
H -1.4687 -1.2275 0.5509

## N[C@H](C[C@H](O)C1CCCCC1)Oc1cnc2c(F)cccc2c1, C18H23FN2O2

Harmonic vibrations (cm^-1): 18, 23, 31, 54, 76, 114, 121, 146, 154, 166, 201, 218, 249, 267, 286, 305, 319, 329, 348, 355, 366, 430, 438, 443, 460, 478, 495, 505, 528, 530, 558, 583, 594, 602, 655, 664, 722, 732, 753, 771, 775, 791, 816, 850, 860, 874, 876, 876, 887, 902, 903, 943, 946, 952, 983, 996, 1001, 1010, 1041, 1051, 1063, 1069, 1079, 1089, 1102, 1121, 1135, 1141, 1179, 1184, 1196, 1200, 1210, 1234, 1266, 1270, 1286, 1293, 1302, 1311, 1325, 1334, 1349, 1361, 1378, 1383, 1390, 1392, 1392, 1394, 1397, 1400, 1409, 1416, 1452, 1458, 1477, 1483, 1485, 1491, 1493, 1498, 1511, 1511, 1540, 1625, 1650, 1669, 1670, 2924, 2996, 3007, 3012, 3021, 3040, 3041, 3042, 3051, 3057, 3069, 3071, 3100, 3104, 3107, 3168, 3182, 3202, 3203, 3220, 3507, 3597, 3682
Zero-point energy: 1028 kJ/mol
Entropy at 298.15 K (vibrations below 60 cm^-1 counted as 60): 607.0 J/(mol K)
Rotational constants (GHz): 0.548, 0.102, 0.093

46
N[C@H](C[C@H](O)C1CCCCC1)Oc1cnc2c(F)cccc2c1
H -2.2378 -2.3703 -4.6650
H -0.3218 -0.3403 7.5793
C -1.9610 -1.5852 -2.6833
O 2.3730 1.2022 0.8573
C -2.2591 -0.2133 -4.7676
H -0.0535 0.6923 0.1303
C -1.6046 0.9796 -4.0797
C 1.8856 0.9545 2.0982
H 2.9797 2.6794 2.7860
C 0.7780 0.6847 6.0889
H -1.5457 -2.5095 -2.2737
C -1.7350 -1.5242 -4.1926
C -0.5515 -1.2484 5.6136
C -1.8377 0.9300 -2.5711
F 1.2497 1.5836 6.9527
H -2.9115 1.0383 -2.3883
H 2.0884 -0.7253 0.1935
C 0.6628 -0.1705 3.8258
H -2.0808 -0.1743 -5.8432
N 1.9907 1.8073 4.3538
H -1.3609 1.7823 -2.0837
C -0.0562 -0.3022 6.5338
H 3.0021 1.3694 -1.5971
H 0.6671 -0.7915 1.7610
C 0.6241 0.5863 -0.7177
H 3.9104 0.1825 -0.9303
H -0.6707 -1.6117 -4.4068
H -1.2137 -2.0263 5.9648
H -0.5346 0.9715 -4.2868
C 1.0500 -0.0672 2.4650
H -3.3438 -0.1618 -4.6227
C 2.0220 0.2916 -0.2018
N 2.9826 0.4161 -1.2561
H -0.5830 -1.9164 3.5840
C 1.1640 0.7919 4.7325
H -3.0396 -1.6180 -2.4996
C -1.3943 -0.3841 -1.9141
C 0.1067 -0.5086 -1.6499
H 1.7640 -0.4243 -2.6369
H 0.2471 -1.4734 -1.1354
H -2.0116 1.9121 -4.4751
C 2.3241 1.8734 3.0942
O 0.8306 -0.5262 -2.8698
C -0.2023 -1.1893 4.2883
H 0.6473 1.5444 -1.2415
H -1.8392 -0.4112 -0.9128